**Deprotonation enthalpies of CCc1cc(C(N)=O)on1, calculated (isolated molecules, 298.15 K, from a machine-learned potential, ±0.5 kcal/mol)**

ion formed	atom	deprotonation enthalpy (kcal/mol)
CCc1cc(C([NH-])=O)on1	N	351.4